Computed deprotonation enthalpies (isolated molecules, 298.15 K, machine-learned potential, ±0.02 eV):

O=CC1CCCC(C=O)C1:

ion formed: atom, deprotonation enthalpy (eV)
O=C[C-]1CCCC(C=O)C1: C, 15.428

O=CC1CCCC(Cc2ccccc2)C1:

O=C[C-]1CCCC(Cc2ccccc2)C1: C, 15.664